Conformers of C=C(C)CC(=O)[SiH3] (calculated, isolated molecules, atoms numbered as in the SMILES, hydrogens last, ±0.1 kcal/mol)

conformer,shape,ΔE (kcal/mol)
1,C1-C2-C4-C5 105°; C2-C4-C5-O6 114°,0.00
2,C1-C2-C4-C5 30°; C2-C4-C5-O6 -118°,0.84
3,C1-C2-C4-C5 -111°; C2-C4-C5-O6 0°,1.26